Proton affinities (calculated, isolated molecules, 298.15 K, machine-learned potential, ±0.4 kcal/mol)

CC(=S)[N+](=O)[O-]

ion formed: atom; proton affinity (kcal/mol)
CC(=[SH+])[N+](=O)[O-]: S; 177.5

O=C(S)CCCO

OCCCC(=[OH+])S: O; 211.0
O=C([SH2+])CCCO: S; 190.5

CC(=O)C1C=CCC1

CC(=[OH+])C1C=CCC1: O; 204.8

O=C1CC(F)CN1F

[OH+]=C1CC(F)CN1F: O; 200.0